# Bond dissociation enthalpies, calculated (isolated molecules, 298.15 K, from a machine-learned potential, ±2 kJ/mol)

## COCC(=O)OCCO

bond,radicals formed,bond dissociation enthalpy (kJ/mol)
O-H,COCC(=O)OCC[O] + [H] (hydrogen atom),446.7
C-H,COCC(=O)O[CH]CO + [H] (hydrogen atom),418.4
C-O,COC[C]=O + [O]CCO,413.5
C-H,[CH2]OCC(=O)OCCO + [H] (hydrogen atom),407.6
C-O,[CH2]COC(=O)COC + [OH] (hydroxyl radical),400.0
C-O,COCC([O])=O + [CH2]CO,382.1
C-H,COCC(=O)OC[CH]O + [H] (hydrogen atom),381.5
C-C,[CH2]OC + O=[C]OCCO,367.2
C-C,[CH2]OC(=O)COC + [CH2]O,365.4
C-H,CO[CH]C(=O)OCCO + [H] (hydrogen atom),364.5
C-O,[CH3] (methyl radical) + [O]CC(=O)OCCO,355.4
C-O,C[O] (methoxy radical) + [CH2]C(=O)OCCO,331.3

## COCC(=O)OCCc1ccccc1

bond,radicals formed,bond dissociation enthalpy (kJ/mol)
C-H,COCC(=O)OCCc1cc[c]cc1 + [H] (hydrogen atom),472.5
C-H,COCC(=O)OCCc1c[c]ccc1 + [H] (hydrogen atom),471.3
C-H,COCC(=O)OCCc1[c]cccc1 + [H] (hydrogen atom),470.6
C-C,[CH2]COC(=O)COC + [c]1ccccc1 (phenyl radical),435.1
C-O,COC[C]=O + [O]CCc1ccccc1,415.4
C-H,COCC(=O)O[CH]Cc1ccccc1 + [H] (hydrogen atom),412.6
C-H,[CH2]OCC(=O)OCCc1ccccc1 + [H] (hydrogen atom),404.2
C-O,COCC([O])=O + [CH2]Cc1ccccc1,382.5
C-H,COCC(=O)OC[CH]c1ccccc1 + [H] (hydrogen atom),373.3
C-H,CO[CH]C(=O)OCCc1ccccc1 + [H] (hydrogen atom),367.4
C-C,[CH2]OC + O=[C]OCCc1ccccc1,366.5
C-O,[CH3] (methyl radical) + [O]CC(=O)OCCc1ccccc1,355.9
C-O,C[O] (methoxy radical) + [CH2]C(=O)OCCc1ccccc1,331.7
C-C,[CH2]OC(=O)COC + [CH2]c1ccccc1 (benzyl radical),326.6

## COCC(=O)OCF

bond,radicals formed,bond dissociation enthalpy (kJ/mol)
C-F,[CH2]OC(=O)COC + [F] (fluorine atom),481.6
C-H,COCC(=O)O[CH]F + [H] (hydrogen atom),426.5
C-H,[CH2]OCC(=O)OCF + [H] (hydrogen atom),408.0
C-O,COCC([O])=O + [CH2]F,397.1
C-O,COC[C]=O + [O]CF,391.7
C-C,[CH2]OC + O=[C]OCF,367.8
C-H,CO[CH]C(=O)OCF + [H] (hydrogen atom),365.4
C-O,[CH3] (methyl radical) + [O]CC(=O)OCF,358.2
C-O,C[O] (methoxy radical) + [CH2]C(=O)OCF,331.3

## COCC(=O)OCNC(C)=O

bond,radicals formed,bond dissociation enthalpy (kJ/mol)
N-H,COCC(=O)OC[N]C(C)=O + [H] (hydrogen atom),467.1
C-H,COCC(=O)O[CH]NC(C)=O + [H] (hydrogen atom),418.2
C-O,COC[C]=O + CC(=O)NC[O],417.9
C-N,[CH2]OC(=O)COC + CC([NH])=O,414.4
C-H,[CH2]C(=O)NCOC(=O)COC + [H] (hydrogen atom),411.8
C-N,COCC(=O)OC[NH] + C[C]=O (acetyl radical),411.8
C-H,[CH2]OCC(=O)OCNC(C)=O + [H] (hydrogen atom),406.9
C-C,COCC(=O)OCN[C]=O + [CH3] (methyl radical),373.5
C-C,[CH2]OC + CC(=O)NCO[C]=O,369.0
C-O,COCC([O])=O + [CH2]NC(C)=O,366.2
C-H,CO[CH]C(=O)OCNC(C)=O + [H] (hydrogen atom),365.5
C-O,[CH3] (methyl radical) + CC(=O)NCOC(=O)C[O],356.0
C-O,C[O] (methoxy radical) + [CH2]C(=O)OCNC(C)=O,331.0